# Acidities of CSC1C=C1NC(C)=O (computed, gas phase, 298.15 K, ±0.5 kcal/mol)

ion formed	atom	deprotonation enthalpy (kcal/mol)
CSC1C=C1[N-]C(C)=O	N	341.5
[CH2-]C(=O)NC1=CC1SC	C	360.9